A distorted molecule, calculated positions (Å) and forces (kJ/mol/Å, ±0.9). Atoms in the order of the SMILES, hydrogens last

## FC(F)(F)OC[C@@H](Br)[C@H]1CO1

Energy above the relaxed shape: 311.6 kJ/mol

Positions:
F1 -0.115 -2.206 2.336
C2 0.626 -1.413 1.780
F3 2.029 -1.930 1.792
F4 0.779 -0.219 2.369
O5 0.480 -1.301 0.444
C6 1.231 -0.402 -0.329
C7 0.445 1.010 -0.606
Br8 1.515 1.898 -1.587
C9 -0.879 0.484 -1.183
C10 -2.043 0.612 -0.493
O11 -1.844 1.815 -0.971
H12 2.209 -0.290 0.037
H13 1.196 -0.921 -1.230
H14 0.328 1.431 0.345
H15 -0.764 0.295 -2.215
H16 -2.096 0.625 0.624
H17 -2.893 0.045 -0.866

Forces:
F1 -246.4 -187.9 163.0
C2 756.2 261.0 -402.4
F3 -192.4 21.1 133.2
F4 -94.3 -56.0 41.0
O5 -286.8 -72.4 127.7
C6 -174.8 147.3 41.3
C7 -252.3 -729.4 336.6
Br8 342.5 364.7 -396.2
C9 427.1 423.5 -80.4
C10 -490.8 -268.1 489.3
O11 125.8 160.7 -262.5
H12 115.8 33.2 47.5
H13 60.2 -46.2 -180.0
H14 -59.8 81.8 116.1
H15 -52.7 -65.9 -94.4
H16 46.0 -63.4 -60.6
H17 -23.4 -3.8 -19.5